**Calculated enthalpies of homolysis (isolated molecules, 298.15 K, from a machine-learned potential, ±1.9 kJ/mol)**

CC(=O)N(C)C:

bond: radicals formed | enthalpy of homolysis (kJ/mol)
C-C: methyl radical, [CH3] + CN(C)[C]=O | 358
C-N: C[N]C(C)=O + methyl radical, [CH3] | 369
C-N: acetyl radical, C[C]=O + C[N]C | 376
C-H: [CH2]N(C)C(C)=O + hydrogen atom, [H] | 384
C-H: [CH2]C(=O)N(C)C + hydrogen atom, [H] | 414

CC(=O)NC(=O)CCl:

C-Cl: [CH2]C(=O)NC(C)=O + chlorine atom, [Cl] | 328
C-C: CC(=O)N[C]=O + [CH2]Cl | 350
C-C: methyl radical, [CH3] + O=[C]NC(=O)CCl | 384
C-H: CC(=O)NC(=O)[CH]Cl + hydrogen atom, [H] | 385
C-H: [CH2]C(=O)NC(=O)CCl + hydrogen atom, [H] | 409
C-N: CC([NH])=O + O=[C]CCl | 422
C-N: acetyl radical, C[C]=O + [NH]C(=O)CCl | 425
N-H: CC(=O)[N]C(=O)CCl + hydrogen atom, [H] | 486

CC(=O)NC(=O)Cc1ccco1:

C-C: CC(=O)N[C]=O + [CH2]c1ccco1 | 302
C-H: CC(=O)NC(=O)[CH]c1ccco1 + hydrogen atom, [H] | 336
C-C: methyl radical, [CH3] + O=[C]NC(=O)Cc1ccco1 | 380
C-H: [CH2]C(=O)NC(=O)Cc1ccco1 + hydrogen atom, [H] | 409
C-N: acetyl radical, C[C]=O + [NH]C(=O)Cc1ccco1 | 426
C-N: CC([NH])=O + O=[C]Cc1ccco1 | 427
C-C: [CH2]C(=O)NC(C)=O + [c]1ccco1 | 453
N-H: CC(=O)[N]C(=O)Cc1ccco1 + hydrogen atom, [H] | 483
C-H: CC(=O)NC(=O)Cc1[c]cco1 + hydrogen atom, [H] | 503
C-H: CC(=O)NC(=O)Cc1c[c]co1 + hydrogen atom, [H] | 503
C-H: CC(=O)NC(=O)Cc1cc[c]o1 + hydrogen atom, [H] | 503